## Reaction energies (computed, isolated molecules, 298.15 K, ±0.03 eV)

reaction	type	ΔH (eV)	Gibbs energy of reaction (eV)
O=Cc1cnccc1-c1ccccc1 + methanol, CO -> COC(O)c1cnccc1-c1ccccc1	addition of methanol to the carbonyl group	-0.456	0.116
O=Cc1cnccc1-c1ccccc1 + hydrogen, [H][H] -> OCc1cnccc1-c1ccccc1	hydrogenation of the C=O bond	-0.718	-0.327
O=Cc1cnccc1Br + chlorine, ClCl -> O=Cc1cncc(Cl)c1Br + hydrogen chloride, Cl	chlorination of the aromatic ring	-1.129	-1.106
O=Cc1cnccc1Br + nitric acid, O[N+](=O)[O-] -> O=Cc1cncc([N+](=O)[O-])c1Br + water, O	nitration of the aromatic ring with nitric acid	-0.880	-0.826